# Geometry (computed, gas phase, Å, at the energy minimum)

25
C5H11F3N4OS
H -2.310 -0.839 1.019
H -2.320 0.285 -1.418
N 0.047 -0.998 2.100
N 1.851 1.484 -0.834
H 1.661 -1.524 2.944
H -0.337 -0.089 2.346
H -0.569 0.782 0.138
H -1.843 -2.520 1.263
N 1.470 0.253 -0.263
F 1.972 3.711 -0.774
C 0.048 -0.046 -0.240
H -1.951 -0.645 -2.876
F 0.011 2.896 -0.512
C -1.690 -1.651 0.628
H 1.703 1.466 -1.832
H 0.408 -2.089 0.374
H 0.239 -0.995 -2.007
F 1.464 2.646 1.049
S -2.264 -2.089 -1.023
C -0.217 -1.248 0.680
H 1.905 0.159 0.642
O 1.460 -0.828 2.316
C 1.324 2.662 -0.275
C -1.728 -0.539 -1.817
N -0.333 -0.247 -1.630
SMILES: ON[C@H]1CSCN[C@@H]1NNC(F)(F)F

35
C11H14F3N3O3S
C 0.193 -0.559 0.175
H -1.759 -0.263 3.010
H -1.782 1.813 -2.410
H -1.573 -1.536 0.789
H 1.516 -2.443 3.561
C -0.437 1.310 2.384
H -0.641 -3.520 0.901
C -0.743 1.608 -2.606
C 1.830 1.090 -3.066
H -0.265 1.904 1.486
C -0.753 3.015 -4.689
F -0.784 2.446 -5.893
C 0.017 0.787 -1.756
F -2.016 3.268 -4.330
N 0.220 -3.247 1.368
H 1.026 0.029 0.557
H -0.823 -2.336 2.960
C -0.738 -1.023 1.279
C 1.188 -1.638 2.900
C -0.067 2.120 -3.683
H 1.991 -1.439 2.190
O 0.888 0.965 2.815
S 1.008 -0.212 3.967
H -0.905 1.950 3.134
C -0.087 -2.074 2.191
H 1.311 -4.684 1.954
O -0.603 0.269 -0.698
H 0.593 -1.398 -0.390
N 1.293 0.526 -1.975
H 2.875 0.875 -3.245
N 1.227 1.874 -3.941
O 0.467 -4.345 2.261
F -0.125 4.182 -4.804
H -2.192 0.550 1.522
C -1.352 0.135 2.081
SMILES: ON[C@H]1CSOCC[C@H]1COc1cc(C(F)(F)F)ncn1

17
C5H7N3OS
C -0.458 -1.120 -0.270
H -0.219 0.644 1.690
H -0.197 -1.919 -0.965
C -0.097 1.077 -1.110
H -1.129 -1.533 0.479
C -1.010 0.063 -1.001
N -2.213 0.304 -1.580
O 0.026 -1.094 2.520
C 0.807 -0.512 0.391
H 1.615 -1.235 0.467
N -2.282 1.461 -2.140
C 1.206 0.720 -0.462
S -0.817 2.326 -1.973
H 1.953 0.458 -1.211
H 0.637 -1.138 3.257
H 1.621 1.507 0.166
N 0.559 -0.010 1.742
SMILES: ON[C@H]1Cc2nnsc2C1

36
C11H15N7O2S
H -2.765 0.442 1.556
C -1.918 3.901 -2.897
N -0.546 0.516 -0.949
H 2.746 1.439 -2.097
C -1.700 4.549 -0.586
H 1.594 -0.685 -1.319
S -1.785 5.388 -2.070
C -1.786 3.203 -0.827
N -1.907 2.837 -2.139
N 1.301 -5.633 0.365
H -0.037 -4.034 -0.143
H -0.477 1.006 -1.832
C -1.740 0.885 -0.265
C 2.438 -5.522 1.114
H 0.870 1.727 0.074
H 3.076 -6.358 1.341
N 2.709 -4.310 1.548
C 0.627 -0.120 1.113
C 0.681 0.680 -0.189
H -0.712 -0.378 2.774
H -1.605 5.049 0.361
O 1.872 1.048 -2.146
C -0.638 0.248 1.885
N 1.674 -3.589 1.045
N 0.625 -1.545 0.819
H -2.027 -0.949 0.750
H -2.582 0.734 -0.936
C 0.849 -4.401 0.343
H 1.513 0.155 1.699
H 2.427 -1.836 1.866
H -2.001 3.861 -3.971
H -0.547 1.284 2.216
O -1.765 2.287 0.155
C -1.883 0.097 1.019
N 1.828 0.236 -0.956
C 1.591 -2.211 1.278
SMILES: ON[C@H]1N[C@H](Oc2cscn2)CC[C@H]1/N=C/n1cncn1